Effects of one substituent (calculated, gas phase, 298.15 K, ±0.5 kcal/mol)

Bond dissociation enthalpy:

| substituent | molecule | product | bond dissociation enthalpy (kcal/mol) |
| --- | --- | --- | --- |
| dimethylamino | CN(C)CC(C)(C)CN | [CH2]N(C)C + C[C](C)CN | 77.8 |
| formyl | CC(C)(CN)CC=O | C[C](C)CN + [CH2]C=O | 80.6 |
| amino | CC(C)(CN)CN | C[C](C)CN + [CH2]N | 80.7 |
| tert-butyl | CC(C)(C)CC(C)(C)CN | [CH2]C(C)(C)C + C[C](C)CN | 81.1 |
| cyclopropyl | CC(C)(CN)CC1CC1 | C[C](C)CN + [CH2]C1CC1 | 84.1 |
| carboxy | CC(C)(CN)CC(=O)O | C[C](C)CN + [CH2]C(=O)O | 84.9 |
| methoxy | COCC(C)(C)CN | [CH2]OC + C[C](C)CN | 85.0 |
| carbamoyl | CC(C)(CN)CC(N)=O | C[C](C)CN + [CH2]C(N)=O | 86.6 |
| acetoxy | CC(=O)OCC(C)(C)CN | [CH2]OC(C)=O + C[C](C)CN | 89.3 |
| trifluoromethyl | CC(C)(CN)CC(F)(F)F | C[C](C)CN + [CH2]C(F)(F)F | 89.5 |
| nitro | CC(C)(CN)C[N+](=O)[O-] | C[C](C)CN + [CH2][N+](=O)[O-] | 90.5 |
| fluoro | CC(C)(CN)CF | C[C](C)CN + [CH2]F | 90.5 |

Deprotonation enthalpy:

| substituent | molecule | product | deprotonation enthalpy (kcal/mol) |
| --- | --- | --- | --- |
| 4-nitrophenyl | CC(=O)Cc1ccc([N+](=O)[O-])cc1 | CC(=O)[CH-]c1ccc([N+](=O)[O-])cc1 | 332.5 |
| 4-cyanophenyl | CC(=O)Cc1ccc(C#N)cc1 | CC(=O)[CH-]c1ccc(C#N)cc1 | 335.9 |
| formyl | CC(=O)CC=O | CC(=O)[CH-]C=O | 337.4 |
| 4-chlorophenyl | CC(=O)Cc1ccc(Cl)cc1 | CC(=O)[CH-]c1ccc(Cl)cc1 | 344.9 |
| dihydroxyboryl | CC(=O)CB(O)O | CC(=O)[CH-]B(O)O | 346.5 |
| 4-fluorophenyl | CC(=O)Cc1ccc(F)cc1 | CC(=O)[CH-]c1ccc(F)cc1 | 347.8 |
| 2-furyl | CC(=O)Cc1ccco1 | CC(=O)[CH-]c1ccco1 | 353.8 |
| 2-hydroxyethyl | CC(=O)CCCO | CC(=O)[CH-]CCO | 354.8 |
| dimethylphosphino | CC(=O)CP(C)C | CC(=O)[CH-]P(C)C | 355.4 |
| methoxymethyl | COCCC(C)=O | COC[CH-]C(C)=O | 360.2 |
| aminomethyl | CC(=O)CCN | CC(=O)[CH-]CN | 363.4 |
| cyclopropyl | CC(=O)CC1CC1 | CC(=O)[CH-]C1CC1 | 365.3 |

Proton affinity:

| substituent | molecule | product | proton affinity (kcal/mol) |
| --- | --- | --- | --- |
| nitro | COC(=O)c1cc([N+](=O)[O-])on1 | COC(=O)c1cc([N+](=O)[O-])o[nH+]1 | 189.0 |
| carboxy | COC(=O)c1cc(C(=O)O)on1 | COC(=O)c1cc(C(=O)O)o[nH+]1 | 199.2 |
| acetyl | COC(=O)c1cc(C(C)=O)on1 | COC(=O)c1cc(C(C)=O)o[nH+]1 | 200.7 |
| bromo | COC(=O)c1cc(Br)on1 | COC(=O)c1cc(Br)o[nH+]1 | 201.6 |
| ethynyl | C#Cc1cc(C(=O)OC)no1 | C#Cc1cc(C(=O)OC)[nH+]o1 | 203.9 |
| mercapto | COC(=O)c1cc(S)on1 | COC(=O)c1cc(S)o[nH+]1 | 206.2 |
| hydroxy | COC(=O)c1cc(O)on1 | COC(=O)c1cc(O)o[nH+]1 | 206.4 |
| acetoxy | COC(=O)c1cc(OC(C)=O)on1 | COC(=O)c1cc(OC(C)=O)o[nH+]1 | 209.0 |
| aminomethyl | COC(=O)c1cc(CN)on1 | COC(=O)c1cc(CN)o[nH+]1 | 210.4 |
| methylthio | COC(=O)c1cc(SC)on1 | COC(=O)c1cc(SC)o[nH+]1 | 210.6 |
| tert-butyl | COC(=O)c1cc(C(C)(C)C)on1 | COC(=O)c1cc(C(C)(C)C)o[nH+]1 | 211.5 |
| benzyl | COC(=O)c1cc(Cc2ccccc2)on1 | COC(=O)c1cc(Cc2ccccc2)o[nH+]1 | 212.2 |